**Calculated conformers (gas phase, atoms numbered as in the SMILES, hydrogens last, ±0.004 eV)**

CC(=O)NCCOc1ccccc1

{"conformer": "1", "shape": "C1-C2-N4-C5 -172°; C2-N4-C5-C6 82°; N4-C5-C6-O7 64°; C5-C6-O7-C8 -176°; C6-O7-C8-C9 0°", "relative_energy_ev": 0.000}
{"conformer": "2", "shape": "C1-C2-N4-C5 -172°; C2-N4-C5-C6 83°; N4-C5-C6-O7 64°; C5-C6-O7-C8 -176°; C6-O7-C8-C9 -2°", "relative_energy_ev": 0.001}
{"conformer": "3", "shape": "C1-C2-N4-C5 -175°; C2-N4-C5-C6 84°; N4-C5-C6-O7 64°; C5-C6-O7-C8 -174°; C6-O7-C8-C9 -2°", "relative_energy_ev": 0.001}
{"conformer": "4", "shape": "C1-C2-N4-C5 179°; C2-N4-C5-C6 -77°; N4-C5-C6-O7 177°; C5-C6-O7-C8 -81°; C6-O7-C8-C9 1°", "relative_energy_ev": 0.039}

N#CCCC(=O)CC=O

{"conformer": "1", "shape": "C2-C3-C4-C5 -178°; C3-C4-C5-O6 6°; C4-C5-C7-C8 75°; C5-C7-C8-O9 -5°", "relative_energy_ev": 0.000}
{"conformer": "2", "shape": "C2-C3-C4-C5 -71°; C3-C4-C5-O6 -16°; C4-C5-C7-C8 63°; C5-C7-C8-O9 -4°", "relative_energy_ev": 0.018}
{"conformer": "3", "shape": "C2-C3-C4-C5 178°; C3-C4-C5-O6 -1°; C4-C5-C7-C8 -115°; C5-C7-C8-O9 124°", "relative_energy_ev": 0.020}

N#C/C=C/C=C/Cc1ccccc1

{"conformer": "1", "shape": "C3-C4-C5-C6 -180°; C5-C6-C7-C8 0°; C6-C7-C8-C9 89°", "relative_energy_ev": 0.000}
{"conformer": "2", "shape": "C3-C4-C5-C6 -179°; C5-C6-C7-C8 -119°; C6-C7-C8-C9 -116°", "relative_energy_ev": 0.020}
{"conformer": "3", "shape": "C3-C4-C5-C6 -32°; C5-C6-C7-C8 -1°; C6-C7-C8-C9 -88°", "relative_energy_ev": 0.143}

N#C/C=C/C=C\Cc1ccccc1

{"conformer": "1", "shape": "C3-C4-C5-C6 179°; C5-C6-C7-C8 117°; C6-C7-C8-C9 122°", "relative_energy_ev": 0.000}
{"conformer": "2", "shape": "C3-C4-C5-C6 -179°; C5-C6-C7-C8 -121°; C6-C7-C8-C9 -121°", "relative_energy_ev": 0.001}
{"conformer": "3", "shape": "C3-C4-C5-C6 179°; C5-C6-C7-C8 -116°; C6-C7-C8-C9 -99°", "relative_energy_ev": 0.004}
{"conformer": "4", "shape": "C3-C4-C5-C6 -178°; C5-C6-C7-C8 80°; C6-C7-C8-C9 -121°", "relative_energy_ev": 0.051}

N#C/C=C\C=C/Cc1ccccc1

{"conformer": "1", "shape": "C3-C4-C5-C6 -180°; C5-C6-C7-C8 -113°; C6-C7-C8-C9 -125°", "relative_energy_ev": 0.000}
{"conformer": "2", "shape": "C3-C4-C5-C6 180°; C5-C6-C7-C8 69°; C6-C7-C8-C9 -138°", "relative_energy_ev": 0.052}
{"conformer": "3", "shape": "C3-C4-C5-C6 179°; C5-C6-C7-C8 -86°; C6-C7-C8-C9 -54°", "relative_energy_ev": 0.054}

OC[C@H]1O[C@@H]1S

{"conformer": "1", "shape": "H7-O1-C2-C3 53°; O1-C2-C3-O4 -40°; O4-C5-S6-H12 89°", "relative_energy_ev": 0.000}
{"conformer": "2", "shape": "H7-O1-C2-C3 -60°; O1-C2-C3-O4 75°; O4-C5-S6-H12 -52°", "relative_energy_ev": 0.073}
{"conformer": "3", "shape": "H7-O1-C2-C3 54°; O1-C2-C3-O4 -42°; O4-C5-S6-H12 178°", "relative_energy_ev": 0.083}
{"conformer": "4", "shape": "H7-O1-C2-C3 -59°; O1-C2-C3-O4 72°; O4-C5-S6-H12 -175°", "relative_energy_ev": 0.126}
{"conformer": "5", "shape": "H7-O1-C2-C3 -73°; O1-C2-C3-O4 -162°; O4-C5-S6-H12 85°", "relative_energy_ev": 0.130}